## Computed enthalpies of isomers (gas phase, 298.15 K)

### C9H16BrFO (±0.2 kcal/mol)

isomer	ΔH relative to the lowest isomer listed (kcal/mol)
C[C@H]1[C@@H](CO)C[C@@](C)(F)C[C@H]1Br	3.2
C[C@H]1[C@H](CO)C[C@](C)(F)C[C@@H]1Br	1.7
C[C@H]1[C@@H](CO)C[C@](C)(F)C[C@H]1Br	1.2
C[C@H]1[C@H](CO)C[C@@](C)(F)C[C@@H]1Br	0.0

### C7H9N3S (±0.5 kcal/mol)

isomer	ΔH relative to the lowest isomer listed (kcal/mol)
c1nnnc2c1CCSCC2	43.0
CC(C)(C)c1snnc1C#N	25.4
NNC(=S)Nc1ccccc1	16.6
N#CC(N)(N)Cc1cccs1	11.5
C=Cc1cc(SC)nc(N)n1	0.0